Calculated proton affinities (isolated molecules, 298.15 K, from a machine-learned potential, ±2 kJ/mol):

**CC(=O)NC=CO**

ion formed,atom,proton affinity (kJ/mol)
CC(=[OH+])NC=CO,O,891.6

**NCCOCBr**

ion formed,atom,proton affinity (kJ/mol)
[NH3+]CCOCBr,N,921.9

**COCOC(=O)NCC(F)(F)F**

ion formed,atom,proton affinity (kJ/mol)
COCOC(=[OH+])NCC(F)(F)F,O,855.1

**CCOC(=O)C=CNC(C)=O**

ion formed,atom,proton affinity (kJ/mol)
CCOC(=O)C=CNC(C)=[OH+],O,886.3
CCOC(=[OH+])C=CNC(C)=O,O,866.3
CC[OH+]C(=O)C=CNC(C)=O,O,776.7

**C#Cc1cc(C)on1**

ion formed,atom,proton affinity (kJ/mol)
C#Cc1cc(C)o[nH+]1,N,873.2

**CN(C)c1cncc(C2CC2)c1**

ion formed,atom,proton affinity (kJ/mol)
CN(C)c1c[nH+]cc(C2CC2)c1,N,990.7
C[NH+](C)c1cncc(C2CC2)c1,N,929.9

**C#CCCNC(=O)CN**

ion formed,atom,proton affinity (kJ/mol)
C#CCCNC(=[OH+])CN,O,929.2
C#CCCNC(=O)C[NH3+],N,927.8

**CCN1CCOC([N+](=O)[O-])C1**

ion formed,atom,proton affinity (kJ/mol)
CC[NH+]1CCOC([N+](=O)[O-])C1,N,903.5
CCN1CC[OH+]C([N+](=O)[O-])C1,O,765.0